**Computed conformers (isolated molecules, atoms numbered as in the SMILES, hydrogens last, ±0.004 eV)**

**[N-]=[N+]=NCC(=O)Cc1ccccc1**

| conformer | shape | energy above the lowest (eV) |
| --- | --- | --- |
| 1 | N2-N3-C4-C5 -125°; N3-C4-C5-O6 -154°; C4-C5-C7-C8 61°; C5-C7-C8-C9 60° | 0.000 |
| 2 | N2-N3-C4-C5 -58°; N3-C4-C5-O6 3°; C4-C5-C7-C8 -78°; C5-C7-C8-C9 -63° | 0.007 |
| 3 | N2-N3-C4-C5 -61°; N3-C4-C5-O6 13°; C4-C5-C7-C8 78°; C5-C7-C8-C9 -113° | 0.007 |
| 4 | N2-N3-C4-C5 -63°; N3-C4-C5-O6 15°; C4-C5-C7-C8 -56°; C5-C7-C8-C9 -70° | 0.011 |

**C#C[C@H](C=C)O/C=C/CO**

| conformer | shape | energy above the lowest (eV) |
| --- | --- | --- |
| 1 | C2-C3-C4-C5 5°; C2-C3-O6-C7 -72°; C3-O6-C7-C8 2°; C7-C8-C9-O10 -116°; C8-C9-O10-H20 50° | 0.000 |
| 2 | C2-C3-C4-C5 -127°; C2-C3-O6-C7 -72°; C3-O6-C7-C8 2°; C7-C8-C9-O10 -117°; C8-C9-O10-H20 50° | 0.017 |
| 3 | C2-C3-C4-C5 4°; C2-C3-O6-C7 62°; C3-O6-C7-C8 176°; C7-C8-C9-O10 -116°; C8-C9-O10-H20 50° | 0.044 |
| 4 | C2-C3-C4-C5 -116°; C2-C3-O6-C7 -155°; C3-O6-C7-C8 -7°; C7-C8-C9-O10 117°; C8-C9-O10-H20 -51° | 0.067 |
| 5 | C2-C3-C4-C5 -116°; C2-C3-O6-C7 -155°; C3-O6-C7-C8 -8°; C7-C8-C9-O10 -115°; C8-C9-O10-H20 53° | 0.068 |

**CC(=O)Nc1ccc2ccc(OC(C)=O)nc2c1**

| conformer | shape | energy above the lowest (eV) |
| --- | --- | --- |
| 1 | C1-C2-N4-C5 177°; C2-N4-C5-C6 2°; C10-C11-O12-C13 71°; C11-O12-C13-C14 180° | 0.000 |
| 2 | C1-C2-N4-C5 -179°; C2-N4-C5-C6 0°; C10-C11-O12-C13 60°; C11-O12-C13-C14 179° | 0.002 |
| 3 | C1-C2-N4-C5 -180°; C2-N4-C5-C6 0°; C10-C11-O12-C13 87°; C11-O12-C13-C14 179° | 0.007 |
| 4 | C1-C2-N4-C5 177°; C2-N4-C5-C6 -176°; C10-C11-O12-C13 -69°; C11-O12-C13-C14 -179° | 0.027 |
| 5 | C1-C2-N4-C5 177°; C2-N4-C5-C6 -179°; C10-C11-O12-C13 -97°; C11-O12-C13-C14 -172° | 0.033 |